**Reaction enthalpies from bond strengths, calculated (gas phase, 298.15 K, bond dissociation enthalpies in kcal/mol, from a machine-learned potential, ±0.6 kcal/mol)**

C#Cc1cc(C)cc(C(=O)OC)c1 + OO → COC(=O)O + C#Cc1cc(C)cc(O)c1: ΔH -65.6 kcal/mol
  broken: C-C in C#Cc1cc(C)cc(C(=O)OC)c1 107.7, O-O in OO 50.1
  formed: C-O in COC(=O)O 111.9, C-O in C#Cc1cc(C)cc(O)c1 111.5